Calculated proton affinities (isolated molecules, 298.15 K, machine-learned potential, ±1.9 kJ/mol):

OCNCS:

{"ion_formed": "OC[NH2+]CS", "atom": "N", "proton_affinity_kj_per_mol": 894.7}

OCNCc1ccccc1:

{"ion_formed": "OC[NH2+]Cc1ccccc1", "atom": "N", "proton_affinity_kj_per_mol": 932.1}

SCNCBr:

{"ion_formed": "SC[NH2+]CBr", "atom": "N", "proton_affinity_kj_per_mol": 860.1}

SCNCCc1ccccc1:

{"ion_formed": "SC[NH2+]CCc1ccccc1", "atom": "N", "proton_affinity_kj_per_mol": 941.1}

SCNCCl:

{"ion_formed": "SC[NH2+]CCl", "atom": "N", "proton_affinity_kj_per_mol": 861.8}

SCNCS:

{"ion_formed": "SC[NH2+]CS", "atom": "N", "proton_affinity_kj_per_mol": 895.7}

SCNCc1ccccc1:

{"ion_formed": "SC[NH2+]Cc1ccccc1", "atom": "N", "proton_affinity_kj_per_mol": 927.8}

c1ccc(CCNCCc2ccccc2)cc1:

{"ion_formed": "c1ccc(CC[NH2+]CCc2ccccc2)cc1", "atom": "N", "proton_affinity_kj_per_mol": 983.5}